Conformers (calculated, isolated molecules, atoms numbered as in the SMILES, hydrogens last, ±0.4 kJ/mol)

O=C(O)CCSCOc1ccccc1

conformer: shape, energy above the lowest (kJ/mol)
1: O1-C2-O3-H15 3°; O1-C2-C4-C5 -20°; C2-C4-C5-S6 -85°; C4-C5-S6-C7 63°; C5-S6-C7-O8 -78°, 0.0
2: O1-C2-O3-H15 0°; O1-C2-C4-C5 1°; C2-C4-C5-S6 -176°; C4-C5-S6-C7 -82°; C5-S6-C7-O8 66°, 4.1
3: O1-C2-O3-H15 4°; O1-C2-C4-C5 -151°; C2-C4-C5-S6 79°; C4-C5-S6-C7 -78°; C5-S6-C7-O8 79°, 7.0
4: O1-C2-O3-H15 -1°; O1-C2-C4-C5 -9°; C2-C4-C5-S6 172°; C4-C5-S6-C7 62°; C5-S6-C7-O8 53°, 7.7
5: O1-C2-O3-H15 0°; O1-C2-C4-C5 27°; C2-C4-C5-S6 75°; C4-C5-S6-C7 -159°; C5-S6-C7-O8 -63°, 9.6

O=C(O)CCSCc1ccc([N+](=O)[O-])cc1

1: O1-C2-O3-H17 3°; O1-C2-C4-C5 -116°; C2-C4-C5-S6 47°; C4-C5-S6-C7 55°; C5-S6-C7-C8 56°, 0.0
2: O1-C2-O3-H17 0°; O1-C2-C4-C5 20°; C2-C4-C5-S6 88°; C4-C5-S6-C7 -69°; C5-S6-C7-C8 83°, 0.3
3: O1-C2-O3-H17 1°; O1-C2-C4-C5 7°; C2-C4-C5-S6 -179°; C4-C5-S6-C7 -68°; C5-S6-C7-C8 -56°, 1.4
4: O1-C2-O3-H17 1°; O1-C2-C4-C5 7°; C2-C4-C5-S6 -174°; C4-C5-S6-C7 93°; C5-S6-C7-C8 -59°, 1.4
5: O1-C2-O3-H17 1°; O1-C2-C4-C5 -89°; C2-C4-C5-S6 -176°; C4-C5-S6-C7 71°; C5-S6-C7-C8 58°, 3.9

O=C(O)CCSCc1cccs1

1: O1-C2-O3-H13 -1°; O1-C2-C4-C5 -22°; C2-C4-C5-S6 -70°; C4-C5-S6-C7 101°; C5-S6-C7-C8 55°, 0.0
2: O1-C2-O3-H13 -1°; O1-C2-C4-C5 -12°; C2-C4-C5-S6 175°; C4-C5-S6-C7 -93°; C5-S6-C7-C8 56°, 2.2
3: O1-C2-O3-H13 0°; O1-C2-C4-C5 -116°; C2-C4-C5-S6 175°; C4-C5-S6-C7 -68°; C5-S6-C7-C8 -52°, 4.8
4: O1-C2-O3-H13 0°; O1-C2-C4-C5 37°; C2-C4-C5-S6 67°; C4-C5-S6-C7 68°; C5-S6-C7-C8 53°, 5.1
5: O1-C2-O3-H13 1°; O1-C2-C4-C5 17°; C2-C4-C5-S6 71°; C4-C5-S6-C7 -103°; C5-S6-C7-C8 -57°, 5.1

O=C(O)CSCC(=O)O

1: O1-C2-O3-H10 -1°; O1-C2-C4-S5 81°; C2-C4-S5-C6 -66°; C4-S5-C6-C7 -67°; S5-C6-C7-O8 12°, 0.0
2: O1-C2-O3-H10 -1°; O1-C2-C4-S5 -22°; C2-C4-S5-C6 67°; C4-S5-C6-C7 67°; S5-C6-C7-O8 -31°, 2.7
3: O1-C2-O3-H10 2°; O1-C2-C4-S5 -7°; C2-C4-S5-C6 -84°; C4-S5-C6-C7 59°; S5-C6-C7-O8 -93°, 5.0
4: O1-C2-O3-H10 0°; O1-C2-C4-S5 12°; C2-C4-S5-C6 -70°; C4-S5-C6-C7 123°; S5-C6-C7-O8 122°; hydrogen bond O9-H···O1 1.83 Å, 7.6

O=C(O)CSCC(F)F

1: O1-C2-O3-H10 1°; O1-C2-C4-S5 8°; C2-C4-S5-C6 -64°; C4-S5-C6-C7 -77°; S5-C6-C7-F8 69°, 0.0
2: O1-C2-O3-H10 1°; O1-C2-C4-S5 -5°; C2-C4-S5-C6 -84°; C4-S5-C6-C7 61°; S5-C6-C7-F8 165°, 3.0
3: O1-C2-O3-H10 -1°; O1-C2-C4-S5 -17°; C2-C4-S5-C6 65°; C4-S5-C6-C7 -113°; S5-C6-C7-F8 179°, 4.4
4: O1-C2-O3-H10 1°; O1-C2-C4-S5 15°; C2-C4-S5-C6 -64°; C4-S5-C6-C7 -77°; S5-C6-C7-F8 -57°, 5.1
5: O1-C2-O3-H10 0°; O1-C2-C4-S5 3°; C2-C4-S5-C6 174°; C4-S5-C6-C7 79°; S5-C6-C7-F8 175°, 6.4

O=C(O)CSCCc1ccccc1

1: O1-C2-O3-H14 2°; O1-C2-C4-S5 -87°; C2-C4-S5-C6 68°; C4-S5-C6-C7 89°; S5-C6-C7-C8 -63°, 0.0
2: O1-C2-O3-H14 -9°; O1-C2-C4-S5 102°; C2-C4-S5-C6 -57°; C4-S5-C6-C7 123°; S5-C6-C7-C8 -67°, 2.4
3: O1-C2-O3-H14 -1°; O1-C2-C4-S5 -17°; C2-C4-S5-C6 63°; C4-S5-C6-C7 82°; S5-C6-C7-C8 -65°, 3.7
4: O1-C2-O3-H14 1°; O1-C2-C4-S5 -92°; C2-C4-S5-C6 63°; C4-S5-C6-C7 -98°; S5-C6-C7-C8 175°, 4.8
5: O1-C2-O3-H14 2°; O1-C2-C4-S5 -87°; C2-C4-S5-C6 71°; C4-S5-C6-C7 180°; S5-C6-C7-C8 180°, 6.5